**Reaction enthalpies from bond strengths, computed (gas phase, 298.15 K, bond dissociation enthalpies in kJ/mol, from a machine-learned potential, ±2 kJ/mol)**

O=CC1CCN(O)CC1 + hydrogen ([H][H]) → formaldehyde (C=O) + ON1CCCCC1
Broken: C-C in O=CC1CCN(O)CC1 346.0, H-H in hydrogen ([H][H]) 435.4
Formed: C-H in formaldehyde (C=O) 368.5, C-H in ON1CCCCC1 415.8
ΔH = 781.4 - 784.3 = -2.9 kJ/mol